Calculated geometry and vibrations (isolated molecules, Å, at the energy minimum)

**C[C@H](Br)c1ccc(C#N)cc1, C9H8BrN**

Frequencies (harmonic, cm-1): 32, 60, 122, 139, 207, 249, 260, 282, 364, 406, 459, 498, 547, 563, 618, 666, 701, 747, 825, 852, 855, 974, 985, 992, 1039, 1068, 1095, 1135, 1199, 1213, 1222, 1250, 1308, 1331, 1376, 1417, 1448, 1492, 1501, 1548, 1614, 1660, 2282, 3044, 3114, 3126, 3146, 3186, 3192, 3211, 3212
Zero-point energy: 3.957 eV
Entropy at 298.15 K (vibrations below 60 cm^-1 counted as 60): 429.0 J/(mol K)
Rotational constants (GHz): 2.210, 0.339, 0.330

19
C[C@H](Br)c1ccc(C#N)cc1 C9H8BrN
C -0.3768 0.7461 2.6996
C 0.7315 -2.1121 -3.0079
C -0.3419 1.4355 1.3506
C 1.0046 0.7382 -0.6380
C 1.2821 -0.1214 -1.6929
H -1.7703 -0.7650 0.5899
N 0.9526 -2.8326 -3.8872
H 0.5833 0.2598 2.8768
C -0.6424 -1.4564 -1.0867
H -1.2807 -2.3072 -1.2740
H 0.3927 2.2355 1.3463
C -0.0851 0.5109 0.1986
C -0.9071 -0.5932 -0.0379
H 1.6409 1.5960 -0.4667
Br -2.0471 2.3745 1.0662
H -1.1575 -0.0109 2.7305
C 0.4570 -1.2213 -1.9178
H -0.5625 1.4662 3.4926
H 2.1266 0.0575 -2.3419

**C#C[C@]1(O[C@H]2CC[C@]3(C(C)=O)OC[C@H]23)CCN[C@H](B(O)O)C1, C15H22BNO5**

Frequencies (harmonic, cm-1): 14, 22, 28, 49, 53, 66, 95, 109, 115, 125, 144, 157, 175, 214, 224, 235, 255, 291, 303, 321, 368, 379, 396, 408, 420, 437, 467, 501, 520, 537, 558, 563, 573, 586, 598, 614, 642, 659, 672, 681, 720, 755, 795, 824, 844, 862, 888, 900, 910, 916, 954, 964, 980, 987, 991, 1003, 1006, 1022, 1028, 1052, 1059, 1067, 1080, 1111, 1115, 1131, 1139, 1144, 1164, 1166, 1171, 1173, 1187, 1216, 1229, 1231, 1247, 1280, 1295, 1304, 1318, 1320, 1342, 1344, 1349, 1356, 1358, 1388, 1390, 1399, 1420, 1424, 1450, 1466, 1466, 1475, 1483, 1488, 1492, 1499, 1500, 1524, 1767, 2163, 3008, 3020, 3036, 3039, 3043, 3049, 3051, 3058, 3060, 3083, 3092, 3100, 3110, 3112, 3120, 3124, 3125, 3168, 3458, 3462, 3759, 3854
Zero-point energy: 9.955 eV
Entropy at 298.15 K (vibrations below 60 cm^-1 counted as 60): 642.3 J/(mol K)
Rotational constants (GHz): 0.472, 0.156, 0.142

44
C#C[C@]1(O[C@H]2CC[C@]3(C(C)=O)OC[C@H]23)CCN[C@H](B(O)O)C1 C15H22BNO5
H 0.3427 2.9835 0.3834
O 4.0180 -0.2522 -0.3383
H 1.0204 -0.5948 3.0354
H -2.1698 -2.5029 0.6349
H 5.9413 1.4030 -0.3547
H 1.3923 0.3949 -0.8319
B -2.6383 -3.2499 -2.0915
H -3.1347 0.4041 3.9249
H 4.7459 2.6969 -0.6542
H -2.6748 -2.4335 -3.8066
C 0.4516 0.3027 1.1273
N -2.3357 -0.7926 -2.3439
C 1.4674 -0.3142 2.0836
C -2.3049 -0.0802 1.8706
H -1.5237 1.6631 -0.0880
H -3.1828 -5.0869 -1.8310
C -1.7858 -0.3943 0.5285
H -1.9659 1.2527 -2.5260
H -3.5346 -1.5451 0.0671
H 2.2326 1.5728 2.8511
H 5.2075 2.3322 0.9887
O -2.8628 -4.3436 -1.3152
C 2.5505 0.7569 2.2010
H -0.6165 0.2842 -1.9489
C 3.9262 0.8796 0.0861
C 2.6510 1.3189 0.7705
C -1.6944 0.4290 -1.8656
H -0.9542 -2.0520 -1.4669
O -0.3944 -0.7017 0.5932
C -2.0639 0.7762 -0.4260
C -2.4510 -1.6673 -0.0049
H 1.8742 -1.2097 1.6109
C -2.0445 -1.9304 -1.4526
O -2.9071 -3.2887 -3.4244
C 5.0392 1.8843 0.0090
H -3.1289 1.0135 -0.3649
H -0.1467 1.0445 1.6668
O 2.4167 2.7446 0.6611
C -2.7449 0.1832 2.9621
H 1.3032 2.8827 -1.1183
C 1.3212 0.9955 0.0708
H 3.4953 0.3659 2.5754
H -3.3403 -0.6402 -2.3516
C 1.2032 2.5152 -0.0967